## Calculated isomers of C7H6ClNO (gas phase, 298.15 K, from a machine-learned potential, ±1.9 kJ/mol)

isomer: ΔH relative to the lowest isomer listed (kJ/mol)
O/N=C/c1ccccc1Cl: 4
O/N=C/c1cccc(Cl)c1: 0